Conformers (calculated, isolated molecules, atoms numbered as in the SMILES, hydrogens last, machine-learned potential, ±0.004 eV)

**C=Cc1ccc(C(=O)c2nsnc2Br)cc1**

conformer: shape | energy above the lowest (eV)
- 1: C1-C2-C3-C4 171°; C5-C6-C7-O8 165°; C6-C7-C9-N10 -44° | 0.000
- 2: C1-C2-C3-C4 8°; C5-C6-C7-O8 168°; C6-C7-C9-N10 -45° | 0.002
- 3: C1-C2-C3-C4 3°; C5-C6-C7-O8 -7°; C6-C7-C9-N10 109° | 0.045

**C=Cc1ccc(C(C)(C)C)c(N(C)C)c1**

- 1: C1-C2-C3-C4 172°; C5-C6-C7-C8 0°; C6-C11-N12-C13 115° | 0.000
- 2: C1-C2-C3-C4 -2°; C5-C6-C7-C8 -119°; C6-C11-N12-C13 -117° | 0.001